## Car of single atoms of C and O, C13O13, calculated

Start (Å):
O (-5.08, 0.06, 0.02); C (-3.60, 0.01, 0.10); O (-2.16, 0.01, -0.03); C (-0.58, -0.07, -0.07); O (0.96, 0.07, 0.01); C (2.32, -0.01, -0.04); O (3.88, -0.01, 0.06); C (5.16, 0.26, -0.00); O (5.18, 1.71, 0.04); C (3.86, 2.01, 0.01); O (2.44, 2.17, -0.04); C (1.79, 3.54, -0.04); O (0.67, 4.08, -0.01); C (-0.94, 4.09, 0.08); O (-2.13, 3.79, -0.03); C (-2.88, 2.29, 0.03); O (-4.17, 2.17, 0.01); C (-5.09, 1.54, 0.05); O (-1.66, -1.62, -0.04); C (-4.51, -1.54, 0.07); O (-3.88, -2.65, -0.06); C (-2.22, -2.81, 0.02); O (4.61, -1.63, -0.02); C (1.62, -1.62, 0.06); O (2.36, -2.74, -0.11); C (3.78, -2.71, -0.06)

Relaxed: C3O2, CO2 and 9 CO (carbon monoxide)
Energy released: 63.6 eV, ±2%

Relaxed positions (Å):
O (-7.05, 1.90, -0.20); C (-4.63, -0.61, 0.56); O (-4.12, 0.34, 0.25); C (-0.67, 0.59, 0.35); O (-0.46, 0.81, -0.73); C (3.69, -2.16, -0.47); O (7.02, -0.85, 0.91); C (7.58, -0.57, -0.04); O (4.75, 1.34, -0.06); C (3.69, 1.05, 0.31); O (2.63, 0.76, 0.67); C (2.56, 4.02, 0.19); O (2.00, 5.00, 0.18); C (-0.80, 6.97, 0.82); O (-1.44, 6.48, 0.03); C (-2.98, 3.48, -0.08); O (-4.07, 3.79, -0.18); C (-7.44, 2.94, -0.02); O (-2.06, -2.54, -0.29); C (-6.04, -3.97, -0.10); O (-4.96, -4.30, -0.18); C (-1.63, -3.52, 0.05); O (5.72, -3.48, -0.78); C (2.41, -2.15, -0.34); O (1.27, -2.06, -0.21); C (4.74, -2.88, -0.63)

---

## Heart of single atoms of Be and O, Be10O10

Start (Å):
O (0.12, 1.71, 0.01); Be (0.79, 3.24, 0.03); O (2.14, 3.95, 0.03); Be (3.80, 4.07, 0.17); O (5.02, 2.90, -0.02); Be (5.55, 1.16, 0.02); O (5.00, -0.27, 0.02); Be (3.92, -1.64, -0.06); O (2.85, -2.76, -0.05); Be (1.51, -3.96, -0.11); O (0.33, -5.21, -0.06); Be (-1.44, -3.86, -0.05); O (-2.71, -2.70, -0.05); Be (-3.96, -1.69, -0.02); O (-5.07, -0.21, -0.04); Be (-5.60, 1.24, 0.04); O (-5.05, 2.92, -0.03); Be (-3.86, 4.06, -0.01); O (-2.23, 4.17, -0.04); Be (-0.79, 3.19, 0.03)

Relaxed: Be10O10
Energy released: 2375 kJ/mol, ±2%

---

## Heart of single atoms of C, C20

Start (Å):
C (-0.02, 1.16, 0.03); C (0.55, 1.98, -0.04); C (1.39, 2.58, 0.07); C (2.48, 2.51, 0.09); C (3.27, 1.90, -0.11); C (3.52, 0.87, 0.05); C (3.11, -0.10, -0.00); C (2.55, -0.92, -0.03); C (1.76, -1.82, 0.00); C (0.88, -2.43, -0.02); C (0.14, -3.22, 0.03); C (-0.82, -2.48, -0.06); C (-1.70, -1.61, 0.04); C (-2.29, -1.05, -0.04); C (-3.12, -0.23, 0.08); C (-3.48, 0.89, -0.15); C (-3.19, 1.73, -0.07); C (-2.43, 2.43, 0.01); C (-1.32, 2.51, 0.10); C (-0.40, 2.10, 0.06)

Relaxed: C20
Energy released: 104.9 eV, ±2%

---

## House of single atoms of H, H16

Start (Å):
H -2.06 -0.08 0.03
H -1.25 -0.01 -0.01
H -0.10 0.03 0.02
H 0.75 -0.11 0.03
H 1.74 -0.02 0.03
H 2.07 0.75 0.02
H 2.06 1.60 0.03
H 2.15 2.78 -0.05
H 1.49 3.50 -0.05
H 0.85 4.15 0.02
H 0.09 4.89 0.01
H -0.67 4.30 -0.03
H -1.26 3.60 -0.06
H -1.97 2.96 -0.05
H -2.12 2.00 0.00
H -2.10 0.98 0.08

Relaxed: 8 H2 (hydrogen)
Energy released: 254 kcal/mol, ±2%